Enthalpies of isomers of C8H17BFN3O3S (computed, isolated molecules, 298.15 K, ±1.1 kJ/mol)

{"isomer": "CN[C@@]1(NB(O)O)C[C@H](C(C)=O)S[C@@](C)(F)N1", "enthalpy_above_the_lowest_of_these_kj_per_mol": 0.0}
{"isomer": "CN[C@@]1(NB(O)O)C[C@@H](C(C)=O)S[C@](C)(F)N1", "enthalpy_above_the_lowest_of_these_kj_per_mol": 1.9}
{"isomer": "CN[C@@]1(NB(O)O)C[C@@H](C(C)=O)S[C@@](C)(F)N1", "enthalpy_above_the_lowest_of_these_kj_per_mol": 4.9}